Computed enthalpies of isomers of C6H7NS2 (isolated molecules, 298.15 K, from a machine-learned potential, ±0.018 eV)

isomer,ΔH relative to the lowest isomer listed (eV)
Sc1nc(C2CC2)cs1,1.002
Sc1csc(C2CC2)n1,0.898
C=Cc1nc(SC)cs1,0.672
C=Cc1csc(SC)n1,0.600
CSc1cccnc1S,0.168
CSc1ncccc1S,0.109
CSc1cc(S)ccn1,0.097
c1nc2c(s1)CCCS2,0.000